Clusters of 4 molecules of hydrogen sulfide (from a machine-learned potential, ±0.005 eV), computed:

hydrogen bonds  shape    relative energy (eV)
5               round    0.00
5               round    0.01
5               round    0.01
4               round    0.02
4               compact  0.02
3               round    0.03
3               round    0.03
4               compact  0.04
3               round    0.05
2               compact  0.06

Lowest (Å):
12
H8S4
S      -0.533     -0.227     -2.096
S      -1.181      1.340      1.542
S       0.748     -2.143      1.185
S       2.380      1.483     -0.027
H      -1.567     -0.083     -2.930
H      -1.181      0.354     -1.077
H      -2.351      1.060      2.124
H      -0.700      0.106      1.750
H       1.548     -1.135      0.812
H       0.125     -2.150      0.001
H       1.592      2.246      0.738
H       1.523      1.522     -1.053

* * *

Clusters of 7 molecules of hydrogen fluoride (from a machine-learned potential, ±0.1 kcal/mol):

| hydrogen bonds | shape | relative energy (kcal/mol) |
| --- | --- | --- |
| 7 | flattened | 0.0 |
| 7 | flattened | 0.2 |
| 7 | flattened | 4.5 |
| 6 | flattened | 4.6 |
| 7 | flattened | 5.3 |
| 7 | flattened | 5.4 |
| 7 | flat | 7.9 |
| 7 | flat | 8.1 |
| 6 | compact | 8.6 |
| 7 | long | 10.2 |
| 6 | compact | 10.3 |
| 7 | long | 10.8 |

Lowest (Å):
atom,x,y,z
F,-1.793,0.785,1.196
H,-1.990,0.150,0.520
F,2.597,-0.239,-0.919
H,2.477,0.523,-0.369
F,-2.238,-0.870,-0.601
H,-1.676,-1.632,-0.654
F,-0.721,-2.834,-0.727
H,0.190,-2.691,-0.509
F,2.230,1.731,0.547
H,1.345,2.065,0.612
F,-0.114,2.548,0.685
H,-0.776,1.899,0.880
F,1.652,-2.394,-0.119
H,2.043,-1.586,-0.422

* * *

Clusters of 8 molecules of water (machine-learned potential, ±0.5 kJ/mol):

{"hydrogen bonds": "12", "shape": "round", "relative energy (kJ/mol)": "0"}
{"hydrogen bonds": "12", "shape": "compact", "relative energy (kJ/mol)": "12"}
{"hydrogen bonds": "12", "shape": "round", "relative energy (kJ/mol)": "16"}
{"hydrogen bonds": "11", "shape": "compact", "relative energy (kJ/mol)": "20"}
{"hydrogen bonds": "11", "shape": "compact", "relative energy (kJ/mol)": "21"}
{"hydrogen bonds": "11", "shape": "compact", "relative energy (kJ/mol)": "22"}
{"hydrogen bonds": "11", "shape": "compact", "relative energy (kJ/mol)": "23"}
{"hydrogen bonds": "11", "shape": "compact", "relative energy (kJ/mol)": "24"}
{"hydrogen bonds": "11", "shape": "compact", "relative energy (kJ/mol)": "25"}
{"hydrogen bonds": "11", "shape": "round", "relative energy (kJ/mol)": "26"}
{"hydrogen bonds": "11", "shape": "compact", "relative energy (kJ/mol)": "27"}
{"hydrogen bonds": "11", "shape": "compact", "relative energy (kJ/mol)": "28"}

Lowest (Å):
24
H16O8
O      -1.706     -0.301      1.467
O       0.773     -1.228      1.029
O      -0.755      2.246      2.306
O       1.723      1.248      2.062
H      -1.571      0.638      1.658
H      -1.949     -0.693      2.318
H      -0.167     -0.938      1.068
H       0.892     -1.663      0.185
H      -0.861      3.131      1.956
H       0.186      1.995      2.160
H       1.957      0.993      2.966
H       1.587      0.409      1.598
O      -0.780      1.160      4.936
O       0.761     -2.106      3.736
O       1.770      0.348      4.761
O      -1.790     -1.367      4.103
H      -0.913      1.680      4.130
H      -1.290      0.350      4.792
H       1.271     -1.398      4.155
H       0.906     -1.986      2.787
H       2.307      0.565      5.523
H       0.867      0.697      4.944
H      -0.887     -1.753      4.026
H      -2.335     -2.028      4.530

* * *

Clusters of 9 molecules of water (machine-learned potential, ±0.005 eV):

| hydrogen bonds | shape | relative energy (eV) |
| --- | --- | --- |
| 13 | compact | 0.00 |
| 13 | compact | 0.01 |
| 13 | compact | 0.02 |
| 13 | round | 0.15 |
| 13 | round | 0.16 |
| 13 | compact | 0.18 |
| 14 | compact | 0.19 |
| 13 | compact | 0.20 |
| 13 | compact | 0.25 |
| 12 | compact | 0.28 |
| 12 | compact | 0.29 |
| 13 | compact | 0.30 |

Lowest (Å):
O -0.552 -2.251 -0.026
O -2.334 -0.261 -0.175
O 1.653 -0.497 -0.396
O -0.114 1.514 -0.260
H 0.281 -1.825 -0.276
H -0.472 -2.398 0.927
H -1.759 -1.061 -0.206
H -3.081 -0.435 -0.747
H 2.290 -0.378 -1.101
H 1.083 0.306 -0.395
H -0.147 1.920 0.619
H -0.962 1.058 -0.353
O -0.379 -2.026 2.805
O -0.316 2.399 2.446
O -1.992 0.106 2.622
O 2.159 -0.810 2.385
O 2.063 1.665 3.423
H -0.997 -1.259 2.840
H -0.645 -2.621 3.506
H 0.544 2.212 2.883
H -0.533 3.307 2.658
H -1.496 0.937 2.662
H -2.309 0.050 1.709
H 2.138 -0.740 1.419
H 1.357 -1.303 2.612
H 2.360 1.647 4.332
H 2.161 0.747 3.086